## Geometry and vibrations of O=S(=O)([C@@H]1CC[C@@H]2CCCC[C@@H]2C1)[C@H]1C[C@H](CCO)C1, C16H28O3S, computed (isolated molecules, Å, at the energy minimum)

Frequencies (harmonic, cm-1): 19, 27, 35, 55, 62, 103, 110, 120, 149, 167, 191, 201, 225, 237, 256, 264, 291, 322, 334, 347, 368, 394, 399, 427, 447, 461, 469, 509, 538, 556, 589, 621, 657, 722, 759, 782, 818, 825, 846, 861, 865, 880, 886, 900, 919, 945, 954, 958, 986, 992, 1006, 1011, 1014, 1027, 1052, 1066, 1074, 1083, 1086, 1100, 1120, 1124, 1126, 1141, 1143, 1158, 1167, 1178, 1205, 1205, 1219, 1234, 1252, 1255, 1264, 1270, 1277, 1279, 1283, 1293, 1301, 1309, 1319, 1324, 1330, 1336, 1336, 1352, 1356, 1370, 1374, 1376, 1387, 1393, 1398, 1399, 1406, 1421, 1463, 1473, 1486, 1490, 1494, 1496, 1496, 1498, 1500, 1507, 1513, 1533, 2995, 3002, 3008, 3015, 3018, 3020, 3025, 3030, 3037, 3041, 3047, 3050, 3056, 3063, 3064, 3064, 3067, 3075, 3080, 3080, 3085, 3087, 3095, 3108, 3117, 3132, 3144, 3859
Zero-point energy: 1127 kJ/mol
Entropy at 298.15 K (vibrations below 60 cm^-1 counted as 60): 607.7 J/(mol K)
Rotational constants (GHz): 0.947, 0.120, 0.117

48
O=S(=O)([C@@H]1CC[C@@H]2CCCC[C@@H]2C1)[C@H]1C[C@H](CCO)C1 C16H28O3S
C -1.5787 1.2668 3.0087
H 1.3017 -0.5721 -3.9702
H -1.9596 5.6355 5.4810
C -0.4367 -1.8140 -3.8785
C 0.6094 -0.9268 -3.1992
H 0.8723 -2.8948 -5.2076
H 1.1170 -2.4904 -0.1556
H 2.6809 -2.8695 -3.4550
H -1.2180 -2.0568 -3.1512
H 0.6335 3.6744 4.2288
H 1.6144 1.0270 -1.4629
H 1.4510 -0.2634 0.4620
C -0.3577 3.3359 3.9199
H -0.3548 -2.1527 -1.0443
H -0.1403 1.1132 -3.2552
H -0.7302 1.9928 1.1018
C 0.5726 1.2614 2.7456
H -2.3798 3.5200 4.6274
C -1.3785 3.8665 4.9007
C -0.0942 0.2824 -2.5505
C 0.6009 -0.3908 -0.2126
H -0.5547 3.7778 2.9391
H 0.0708 -4.1549 -2.5469
H 0.0834 1.6204 -0.8699
H -2.4470 1.9092 2.8851
H -0.2598 1.3809 4.8172
H 2.4188 -3.5968 -1.8804
S -0.8196 -0.3431 0.8672
H 1.3944 1.9023 2.4308
C -0.3831 1.8212 3.8276
H -0.9250 -1.2388 -4.6687
C 0.1378 -3.1125 -4.4258
O -1.3128 5.2853 4.8674
H 0.9460 0.2727 3.0069
C -0.6340 1.1573 1.7904
C 0.6579 -1.7906 -0.8520
H -1.1252 0.0159 -2.3119
C 1.9231 -3.0513 -2.6864
C 0.5822 0.7338 -1.2623
O -0.6898 -1.4388 1.7913
H 2.3427 -1.1111 -1.9473
H -1.8917 0.2820 3.3489
O -2.0157 -0.2318 0.0747
H -1.1547 3.4914 5.9044
H 1.2268 -4.8288 -3.6808
C 0.8136 -3.8917 -3.3054
H -0.6523 -3.7062 -4.8874
C 1.4427 -1.6988 -2.1588